Effects of one substituent, computed (isolated molecules, 298.15 K, from a machine-learned potential, ±0.5 kcal/mol)

Bond dissociation enthalpy:

substituent      molecule            product                      bond dissociation enthalpy (kcal/mol)
acetyl           CC(=O)C1CCCCC1      CC(=O)C1C[CH]CCC1 + [H]      98.7
cyclopropyl      C1CCC(C2CC2)CC1     [CH]1CCCC(C2CC2)C1 + [H]     98.9
chloro           ClC1CCCCC1          ClC1C[CH]CCC1 + [H]          99.1
methylsulfonyl   CS(=O)(=O)C1CCCCC1  CS(=O)(=O)C1C[CH]CCC1 + [H]  99.2
trifluoromethyl  FC(F)(F)C1CCCCC1    FC(F)(F)C1C[CH]CCC1 + [H]    99.3

Deprotonation enthalpy:

substituent  molecule              product                  deprotonation enthalpy (kcal/mol)
chloro       C=CCCNC(=O)C(N)Cl     C=CCC[N-]C(=O)C(N)Cl     347.8
ethynyl      C#CC(N)C(=O)NCCC=C    C#CC(N)C(=O)[N-]CCC=C    350.6
methyl       C=CCCNC(=O)C(C)N      C=CCC[N-]C(=O)C(C)N      355.5
H            C=CCCNC(=O)CN         C=CCC[N-]C(=O)CN         356.0
cyclopropyl  C=CCCNC(=O)C(N)C1CC1  C=CCC[N-]C(=O)C(N)C1CC1  356.3